A distorted molecule, calculated positions (Å) and forces (kcal/mol/Å, ±0.2). Atoms in the order of the SMILES, hydrogens last

## COC[C@@H]1N[C@@H]1c1ccc(N)cc1

Energy above the relaxed shape: 65.4 kcal/mol

{"atoms": ["C", "O", "C", "C", "N", "C", "C", "C", "C", "C", "N", "C", "C", "H", "H", "H", "H", "H", "H", "H", "H", "H", "H", "H", "H", "H", "H"],
 "positions": [[1.664, 2.044, -2.073], [0.301, 1.69, -2.034], [-0.311, 2.141, -0.846], [-1.713, 1.624, -0.829], [-2.335, 1.538, 0.499], [-2.022, 0.3, -0.23], [-0.961, -0.575, 0.337], [-0.526, -0.446, 1.652], [0.473, -1.27, 2.157], [1.061, -2.246, 1.354], [2.11, -3.036, 1.838], [0.492, -2.152, 0.223], [-0.369, -1.55, -0.465], [1.792, 3.131, -2.039], [2.072, 1.665, -3.006], [2.207, 1.6, -1.234], [0.225, 1.77, 0.033], [-0.306, 3.238, -0.808], [-2.332, 1.94, -1.66], [-3.325, 1.739, 0.433], [-2.859, -0.223, -0.678], [-0.974, 0.314, 2.277], [0.802, -1.153, 3.181], [2.102, -3.154, 2.838], [2.2, -3.924, 1.373], [1.082, -3.122, -0.608], [-0.684, -1.657, -1.494]],
 "forces": [[-0.2, 0.0, -0.5], [0.0, -0.4, 0.0], [-0.4, 0.9, -0.4], [-0.1, 0.5, -0.1], [-1.3, 0.4, -0.6], [-1.2, 2.4, 3.6], [-26.8, 25.9, -5.5], [-2.5, 3.8, 2.8], [4.9, 10.0, 33.2], [27.8, 39.4, 158.7], [-3.9, -1.6, -15.9], [154.8, -244.3, -188.3], [-126.3, 115.3, -36.9], [0.0, 0.1, 0.0], [-0.1, 0.1, 0.2], [0.4, -0.1, 0.3], [0.5, -0.3, 0.5], [0.0, -0.4, 0.0], [0.2, -0.1, 0.2], [0.4, 0.2, -0.1], [0.2, -0.2, 0.0], [0.5, -0.7, -0.8], [-1.9, 3.4, 3.1], [-2.9, 2.1, -1.7], [-0.2, -0.8, -3.2], [-31.1, 52.6, 47.9], [9.4, -8.1, 3.3]]}

Bond to hydrogen, length, relaxed length, force on H away from its neighbour:
C1–H14 1.095 1.095 0.1
C1–H15 1.087 1.087 -0.2
C1–H16 1.094 1.094 0.5
C3–H17 1.094 1.094 0.7
C3–H18 1.098 1.098 -0.4
C4–H19 1.083 1.083 -0.3
N5–H20 1.012 1.012 -0.3
C6–H21 1.084 1.084 -0.1
C8–H22 1.081 1.081 -1.2
C9–H23 1.082 1.082 2.7
N11–H24 1.007 1.007 -1.9
N11–H25 1.006 1.006 2.2
C12–H26 1.407 1.082 -77.6
C13–H27 1.081 1.081 -5.1